Isomers, computed (gas phase, 298.15 K)

C16H19N3O5 (±4 kJ/mol):

isomer: relative enthalpy (kJ/mol)
COCONc1ccc(C(C)=O)c(CNc2cocn2)c1C(C)=O: 151.5
CC(=O)c1cccc(NO)c1N[C@@H](C(=O)Oc1ccno1)C(C)C: 144.8
O=C(O)c1ccccc1OCO[C@@H](c1cc[nH]n1)N1CCCOC1: 0.0

C13H24NO3P (±1.2 kJ/mol):

CCO[C@@H]1CC[C@H]2C[C@@H](C(=O)CP(C)C)N[C@@H]2O1: 20.3
CCO[C@@H]1CC[C@@H]2C[C@H](C(=O)CP(C)C)N[C@H]2O1: 19.1
CCO[C@@H]1CC[C@@H]2C[C@@H](C(=O)CP(C)C)N[C@H]2O1: 14.0
CCO[C@@H]1CC[C@H]2C[C@@H](C(=O)CP(C)C)N[C@H]2O1: 0.0

C9H11FN2O3S (±1.1 kJ/mol):

O=S(=O)(c1cnccn1)[C@@H]1CC[C@H](F)CO1: 1.0
O=S(=O)(c1cnccn1)[C@@H]1CC[C@@H](F)CO1: 0.0

CH5PS (±0.7 kJ/mol):

PCS: 66.2
C[P@@H]S: 0.0

C11H14BBrN2O6S (±1.3 kJ/mol):

CC(=O)/C(=N\O/C=N/O)c1csc(C[C@@](O)(Br)B(O)O)c1C: 34.2
CC(=O)/C(=N\O/C=N\O)c1csc(C[C@@](O)(Br)B(O)O)c1C: 16.1
CC(=O)/C(=N/O/C=N\O)c1csc(C[C@@](O)(Br)B(O)O)c1C: 2.6
CC(=O)/C(=N/O/C=N/O)c1csc(C[C@@](O)(Br)B(O)O)c1C: 0.0

C14H18S (±1 kJ/mol):

C=C[C@@H](S/C=C/CC)c1ccc(C)cc1: 2.0
C=C[C@@H](S/C=C\CC)c1ccc(C)cc1: 0.0

C14H15NOS (±3 kJ/mol):

C/N=C(\Cc1cccs1)c1ccc(OC)cc1: 145.6
N#Cc1ccc(CC(=O)SCC2CCC2)cc1: 109.7
N#Cc1ccc(CSC(=O)CC2CCC2)cc1: 108.0
Nc1ccc([C@@H](CC=O)Cc2cccs2)cc1: 62.7
O=C(CCc1ccccc1)NCc1cccs1: 1.6
Cc1ccc(CNC(=O)Cc2cccs2)cc1: 0.0

C6H10O3 (±1.7 kJ/mol):

CC#CCOCOCO: 268.7
CC(=O)COC[C@@H]1CO1: 217.4
C=CCOCC(=O)OC: 142.0
O=C(O)COCC1CC1: 121.3
CC(=O)CCOCC=O: 117.8
C=CCOCOC(C)=O: 108.6
CC(=O)COCC(C)=O: 100.0
C=CCOCCC(=O)O: 88.4
O=C[C@@H]1CCC[C@@H](O)O1: 67.5
CC(=O)[C@@H]1CO[C@H](O)C1: 50.0
O=C(O)C1CCOCC1: 0.7
O=C(O)[C@@H]1CCCCO1: 0.0